Isomers, calculated (isolated molecules, 298.15 K)

C9H11F3S (±0.2 kcal/mol):

isomer	relative enthalpy (kcal/mol)
C=C[C@H](S/C=C/C(=C)C)C(F)(F)F	0.0
C=C[C@H](S/C=C\C(=C)C)C(F)(F)F	2.4

C8H5F3O3 (±0.6 kcal/mol):

isomer	relative enthalpy (kcal/mol)
O=C(O)c1cccc(OC(F)(F)F)c1	0.0
O=C(O)c1ccccc1OC(F)(F)F	3.6

C7H13BO3 (±0.2 kcal/mol):

isomer	relative enthalpy (kcal/mol)
COC[C@H]1C[C@@H]1/C=C\B(O)O	0.0
COC[C@H]1C[C@H]1/C=C\B(O)O	1.0
COC[C@H]1C[C@@H]1/C=C/B(O)O	2.0
COC[C@H]1C[C@H]1/C=C/B(O)O	3.1

C11H8FNO (±0.2 kcal/mol):

isomer	relative enthalpy (kcal/mol)
N#Cc1ccc(CC(=O)/C=C/F)cc1	0.0
N#Cc1ccc(CC(=O)/C=C\F)cc1	0.8

C4H10N2O (±0.17 kcal/mol):

isomer	relative enthalpy (kcal/mol)
CO/C(C)=N/CN	0.0
CO/C(C)=N\CN	4.1

C9H14O4 (±0.2 kcal/mol):

isomer	relative enthalpy (kcal/mol)
CC(=O)O[C@H]1CC[C@H](OC(C)=O)C1	0.0
CC(=O)O[C@H]1CC[C@@H](OC(C)=O)C1	0.6

C10H16O3S (±0.6 kcal/mol):

isomer	relative enthalpy (kcal/mol)
O=C(O)[C@]12CCCCSC[C@H]1COC2	0.0
COC(=O)[C@H]1SCC[C@H]2CC[C@@H]2[C@H]1O	13.2
C=C[C@H]1C[C@@H](S(C)(=O)=O)CC[C@@H]1C=O	19.1
CS(=O)(=O)[C@H]1CCC(=O)[C@@H](C2CC2)C1	21.4

C10H7N3O2 (±0.2 kcal/mol):

isomer	relative enthalpy (kcal/mol)
N#C[C@H]1C(=O)NC(=O)[C@@H]1c1ccncc1	0.0
N#C[C@H]1C(=O)NC(=O)[C@H]1c1ccncc1	1.3